Computed enthalpies of isomers (isolated molecules, 298.15 K)

**C6H9F3O2 (±2 kJ/mol)**

isomer: relative enthalpy (kJ/mol)
OO[C@@H]1CCC[C@H]1C(F)(F)F: 232.9
O[C@@H]1CC[C@@H](OC(F)(F)F)C1: 0.0
CO[C@@H]1CC[C@H]1OC(F)(F)F: 115.1
OC[C@@H]1CC[C@H]1OC(F)(F)F: 81.4

**C12H15N3O3S (±3 kJ/mol)**

Cc1cc[nH]c1[C@@H](CO)NS(=O)(=O)c1ccccn1: 0.0
CO[C@@H]1CCC[C@@H](Sc2cn(C#C[N+](=O)[O-])cn2)C1: 524.7

**C20H29NOS (±1.4 kJ/mol)**

c1c2c(cn1C[C@@]13CCCC[C@]14CCC[C@H]4CCS3)OCCC2: 96.0
c1c2c(cn1C[C@@]13CCCC[C@@]14CCC[C@@H]4CCS3)OCCC2: 0.0
c1c2c(cn1C[C@@]13CCCC[C@]14CCC[C@@H]4CCS3)OCCC2: 8.8
c1c2c(cn1C[C@@]13CCCC[C@@]14CCC[C@H]4CCS3)OCCC2: 12.1

**C6H11NO3 (±1.9 kJ/mol)**

CC(=O)CC(=O)C[C@@H](N)O: 69.6
C[C@@H](O)CC(=O)CC(N)=O: 7.5
CCC(=O)C[C@@H](O)C(N)=O: 0.0
CC(=O)C[C@@H](O)NC(C)=O: 0.3
COC[C@@H](O)/C=C/C(N)=O: 131.9
CC(=O)NCC(=O)CCO: 38.7

**C11H11NO2 (±3 kJ/mol)**

CC(=O)CC(=O)/N=C/c1ccccc1: 0.0
N#CCCC(=O)[C@@H](O)c1ccccc1: 4.6
COc1ccc(C2=C[C@@H]2C(N)=O)cc1: 167.1
COCO/C=C\c1ccc(C#N)cc1: 112.1
Cc1ccc(C[C@@](O)(C#N)C=O)cc1: 34.7

**C6H8ClF3O (±0.9 kJ/mol)**

FC(F)[C@@H]1[C@H](F)COC[C@H]1Cl: 0.0
FC(F)[C@@H]1[C@H](Cl)COC[C@@H]1F: 3.0
FC(F)[C@@H]1[C@@H](F)COC[C@@H]1Cl: 3.0
FC(F)[C@H]1[C@H](Cl)COC[C@@H]1F: 0.4

**C13H16F2O (±3 kJ/mol)**

COc1ccc([C@@H]2CC[C@H](C(F)F)C2)cc1: 46.8
OCCc1cc2c(cc1C(F)F)CCCC2: 0.0

**C7H11ClO3S (±0.9 kJ/mol)**

C=CO[C@@H](/C=C/S(C)(=O)=O)CCl: 0.0
C=CO[C@@H](/C=C\S(C)(=O)=O)CCl: 5.4